Bond lengths and angles, computed (gas phase, atoms numbered as in the SMILES, hydrogens last)

C=C[C@H](C#N)OC(=O)COC(F)(F)F:

| bond | length (Å) |
| --- | --- |
| C1=C2 | 1.329 |
| C2-C3 | 1.498 |
| C3-C4 | 1.470 |
| C4#N5 | 1.155 |
| C3-O6 | 1.439 |
| O6-C7 | 1.343 |
| C7=O8 | 1.199 |
| C7-C9 | 1.514 |
| C9-O10 | 1.421 |
| O10-C11 | 1.343 |
| C11-F12 | 1.315 |
| C11-F13 | 1.339 |
| C11-F14 | 1.336 |
| C1-H15 | 1.081 |
| C1-H16 | 1.079 |
| C2-H17 | 1.082 |
| C3-H18 | 1.091 |
| C9-H19 | 1.088 |
| C9-H20 | 1.087 |

| angle | value (degrees) |
| --- | --- |
| C1-C2-C3 | 124.6 |
| C2-C3-C4 | 112.9 |
| C2-C3-O6 | 107.0 |
| C4-C3-O6 | 109.7 |
| C3-C4-N5 | 178.5 |
| C3-O6-C7 | 114.6 |
| O6-C7-O8 | 124.9 |
| O6-C7-C9 | 112.5 |
| O8-C7-C9 | 122.6 |
| C7-C9-O10 | 114.3 |
| C9-O10-C11 | 114.6 |
| O10-C11-F12 | 108.4 |
| O10-C11-F13 | 112.4 |
| O10-C11-F14 | 112.2 |

C=C[C@H](C#N)OC(=O)COc1ccccc1:

| bond | length (Å) |
| --- | --- |
| C1=C2 | 1.329 |
| C2-C3 | 1.502 |
| C3-C4 | 1.474 |
| C4#N5 | 1.156 |
| C3-O6 | 1.427 |
| O6-C7 | 1.345 |
| C7=O8 | 1.200 |
| C7-C9 | 1.518 |
| C9-O10 | 1.401 |
| O10-C11 | 1.367 |
| C11:C12 | 1.394 |
| C12:C13 | 1.385 |
| C13:C14 | 1.394 |
| C14:C15 | 1.386 |
| C15:C16 | 1.395 |
| C16:C11 | 1.391 |
| C1-H17 | 1.080 |
| C1-H18 | 1.080 |
| C2-H19 | 1.082 |
| C3-H20 | 1.091 |
| C9-H21 | 1.089 |
| C9-H22 | 1.091 |
| C12-H23 | 1.080 |
| C13-H24 | 1.081 |
| C14-H25 | 1.080 |
| C15-H26 | 1.081 |
| C16-H27 | 1.080 |

| angle | value (degrees) |
| --- | --- |
| C1-C2-C3 | 124.2 |
| C2-C3-C4 | 111.1 |
| C2-C3-O6 | 109.9 |
| C4-C3-O6 | 108.8 |
| C3-C4-N5 | 178.8 |
| C3-O6-C7 | 115.7 |
| O6-C7-O8 | 125.0 |
| O6-C7-C9 | 112.0 |
| O8-C7-C9 | 123.0 |
| C7-C9-O10 | 115.0 |
| C9-O10-C11 | 117.2 |
| O10-C11-C12 | 115.3 |
| O10-C11-C16 | 124.4 |
| C12-C11-C16 | 120.4 |

C=C[C@H](C#N)OC(=O)Cc1ccc(Cl)cc1:

| bond | length (Å) |
| --- | --- |
| C1=C2 | 1.329 |
| C2-C3 | 1.501 |
| C3-C4 | 1.466 |
| C4#N5 | 1.155 |
| C3-O6 | 1.441 |
| O6-C7 | 1.353 |
| C7=O8 | 1.202 |
| C7-C9 | 1.506 |
| C9-C10 | 1.510 |
| C10:C11 | 1.393 |
| C11:C12 | 1.390 |
| C12:C13 | 1.388 |
| C13-Cl14 | 1.730 |
| C13:C15 | 1.389 |
| C15:C16 | 1.389 |
| C16:C10 | 1.394 |
| C1-H17 | 1.079 |
| C1-H18 | 1.082 |
| C2-H19 | 1.082 |
| C3-H20 | 1.090 |
| C9-H21 | 1.087 |
| C9-H22 | 1.087 |
| C11-H23 | 1.082 |
| C12-H24 | 1.080 |
| C15-H25 | 1.080 |
| C16-H26 | 1.082 |

| angle | value (degrees) |
| --- | --- |
| C1-C2-C3 | 124.6 |
| C2-C3-C4 | 113.1 |
| C2-C3-O6 | 110.3 |
| C4-C3-O6 | 106.2 |
| C3-C4-N5 | 178.6 |
| C3-O6-C7 | 114.6 |
| O6-C7-O8 | 123.6 |
| O6-C7-C9 | 110.7 |
| O8-C7-C9 | 125.7 |
| C7-C9-C10 | 109.0 |
| C9-C10-C11 | 120.7 |
| C9-C10-C16 | 120.1 |
| C11-C10-C16 | 119.1 |
| C10-C11-C12 | 120.8 |

C=C[C@H](C)OC(=O)CC:

| bond | length (Å) |
| --- | --- |
| C1=C2 | 1.330 |
| C2-C3 | 1.496 |
| C3-C4 | 1.512 |
| C3-O5 | 1.449 |
| O5-C6 | 1.348 |
| C6=O7 | 1.204 |
| C6-C8 | 1.506 |
| C8-C9 | 1.517 |
| C1-H10 | 1.082 |
| C1-H11 | 1.080 |
| C2-H12 | 1.085 |
| C3-H13 | 1.088 |
| C4-H14 | 1.089 |
| C4-H15 | 1.089 |
| C4-H16 | 1.088 |
| C8-H17 | 1.092 |
| C8-H18 | 1.090 |
| C9-H19 | 1.088 |
| C9-H20 | 1.087 |
| C9-H21 | 1.088 |

| angle | value (degrees) |
| --- | --- |
| C1-C2-C3 | 123.3 |
| C2-C3-C4 | 112.7 |
| C2-C3-O5 | 109.0 |
| C4-C3-O5 | 105.9 |
| C3-O5-C6 | 116.0 |
| O5-C6-O7 | 124.0 |
| O5-C6-C8 | 110.7 |
| O7-C6-C8 | 125.3 |
| C6-C8-C9 | 112.4 |

C=C[C@H](C)OC(=O)CC(C)(C)C:

| bond | length (Å) |
| --- | --- |
| C1=C2 | 1.330 |
| C2-C3 | 1.496 |
| C3-C4 | 1.518 |
| C3-O5 | 1.438 |
| O5-C6 | 1.347 |
| C6=O7 | 1.206 |
| C6-C8 | 1.504 |
| C8-C9 | 1.543 |
| C9-C10 | 1.527 |
| C9-C11 | 1.527 |
| C9-C12 | 1.527 |
| C1-H13 | 1.080 |
| C1-H14 | 1.080 |
| C2-H15 | 1.084 |
| C3-H16 | 1.091 |
| C4-H17 | 1.089 |
| C4-H18 | 1.088 |
| C4-H19 | 1.089 |
| C8-H20 | 1.090 |
| C8-H21 | 1.090 |
| C10-H22 | 1.091 |
| C10-H23 | 1.089 |
| C10-H24 | 1.091 |
| C11-H25 | 1.091 |
| C11-H26 | 1.090 |
| C11-H27 | 1.091 |
| C12-H28 | 1.091 |
| C12-H29 | 1.091 |
| C12-H30 | 1.090 |

| angle | value (degrees) |
| --- | --- |
| C1-C2-C3 | 125.9 |
| C2-C3-C4 | 112.1 |
| C2-C3-O5 | 108.2 |
| C4-C3-O5 | 109.5 |
| C3-O5-C6 | 116.2 |
| O5-C6-O7 | 123.6 |
| O5-C6-C8 | 111.4 |
| O7-C6-C8 | 125.0 |
| C6-C8-C9 | 113.3 |
| C8-C9-C10 | 110.6 |
| C8-C9-C11 | 110.6 |
| C8-C9-C12 | 107.2 |
| C10-C9-C11 | 109.8 |
| C10-C9-C12 | 109.2 |

C=C[C@H](C)OC(=O)CCl:

| bond | length (Å) |
| --- | --- |
| C1=C2 | 1.331 |
| C2-C3 | 1.495 |
| C3-C4 | 1.511 |
| C3-O5 | 1.455 |
| O5-C6 | 1.344 |
| C6=O7 | 1.198 |
| C6-C8 | 1.514 |
| C8-Cl9 | 1.761 |
| C1-H10 | 1.082 |
| C1-H11 | 1.080 |
| C2-H12 | 1.085 |
| C3-H13 | 1.088 |
| C4-H14 | 1.088 |
| C4-H15 | 1.088 |
| C4-H16 | 1.089 |
| C8-H17 | 1.087 |
| C8-H18 | 1.085 |

| angle | value (degrees) |
| --- | --- |
| C1-C2-C3 | 123.3 |
| C2-C3-C4 | 112.8 |
| C2-C3-O5 | 108.8 |
| C4-C3-O5 | 105.8 |
| C3-O5-C6 | 115.8 |
| O5-C6-O7 | 125.5 |
| O5-C6-C8 | 108.2 |
| O7-C6-C8 | 126.4 |
| C6-C8-Cl9 | 112.3 |